Enthalpies of isomers of C8H16N2O, computed (gas phase, 298.15 K, from a machine-learned potential, ±0.02 eV):

isomer	ΔH relative to the lowest isomer listed (eV)
CC(C)[C@H]1CCN(N)C(=O)C1	1.021
CN(C)[C@H]1CC[C@H](C(N)=O)C1	0.658
OCCN1CCCC[C@H]2N[C@H]21	2.267
NC[C@H]1CCC[C@@H](C(N)=O)C1	0.000
CC[C@H]1CC(=O)N(N(C)C)C1	1.540